**Bonds broken and formed (calculated, isolated molecules, 298.15 K, bond dissociation enthalpies in kJ/mol, ±2 kJ/mol)**

C=CC1CCC(S)CC1 + methane (C) → CC1CCC(S)CC1 + ethylene (C=C)
Broken: C-C in C=CC1CCC(S)CC1 418, C-H in methane (C) 438
Formed: C-C in CC1CCC(S)CC1 374, C-H in ethylene (C=C) 462
ΔH = 856 - 836 = 20 kJ/mol